Calculated deprotonation enthalpies (gas phase, 298.15 K, ±0.02 eV)

CC(CCN(C)C)S(C)(=O)=O

{"ion_formed": "[CH2-]S(=O)(=O)C(C)CCN(C)C", "atom": "C", "deprotonation_enthalpy_ev": 15.884}
{"ion_formed": "C[C-](CCN(C)C)S(C)(=O)=O", "atom": "C", "deprotonation_enthalpy_ev": 16.041}

CS(=O)(=O)C1CC(C(F)(F)F)CCC1=O

{"ion_formed": "CS(=O)(=O)[C-]1CC(C(F)(F)F)CCC1=O", "atom": "C", "deprotonation_enthalpy_ev": 14.537}
{"ion_formed": "CS(=O)(=O)C1CC(C(F)(F)F)C[CH-]C1=O", "atom": "C", "deprotonation_enthalpy_ev": 14.926}
{"ion_formed": "[CH2-]S(=O)(=O)C1CC(C(F)(F)F)CCC1=O", "atom": "C", "deprotonation_enthalpy_ev": 15.328}

C#CCC(C)(C)C=C

{"ion_formed": "[C-]#CCC(C)(C)C=C", "atom": "C", "deprotonation_enthalpy_ev": 16.369}

CP(C)CC(=S)OCB(O)O

{"ion_formed": "CP(C)CC(=S)OCB([O-])O", "atom": "O", "deprotonation_enthalpy_ev": 15.036}

CCCC(C)CCN

{"ion_formed": "CCCC(C)CC[NH-]", "atom": "N", "deprotonation_enthalpy_ev": 17.099}

C=CN1CC(C(C)C)CC1=O

{"ion_formed": "C=CN1CC(C(C)C)[CH-]C1=O", "atom": "C", "deprotonation_enthalpy_ev": 15.858}

COc1ccc2nc(-c3ccccc3)[nH]c2c1

{"ion_formed": "COc1ccc2nc(-c3ccccc3)[n-]c2c1", "atom": "N", "deprotonation_enthalpy_ev": 14.561}

CNC(=O)c1cccc(N(C)C)c1

{"ion_formed": "C[N-]C(=O)c1cccc(N(C)C)c1", "atom": "N", "deprotonation_enthalpy_ev": 15.424}

COC1CCNC1P(C)CC(F)(F)F

{"ion_formed": "COC1CC[N-]C1P(C)CC(F)(F)F", "atom": "N", "deprotonation_enthalpy_ev": 16.239}

N#CC1NC(N)CC1C#CCN

{"ion_formed": "N#CC1[N-]C(N)CC1C#CCN", "atom": "N", "deprotonation_enthalpy_ev": 15.803}
{"ion_formed": "N#C[C-]1NC(N)CC1C#CCN", "atom": "C", "deprotonation_enthalpy_ev": 16.035}
{"ion_formed": "N#CC1NC([NH-])CC1C#CCN", "atom": "N", "deprotonation_enthalpy_ev": 16.270}
{"ion_formed": "N#CC1NC(N)CC1C#CC[NH-]", "atom": "N", "deprotonation_enthalpy_ev": 16.368}